**Conformers of CP(C)C(=N)CBr (calculated, gas phase, atoms numbered as in the SMILES, hydrogens last, machine-learned potential, ±0.1 kcal/mol)**

| conformer | shape | relative energy (kcal/mol) |
| --- | --- | --- |
| 1 | C1-P2-C4-N5 -53°; P2-C4-C6-Br7 -179° | 0.00 |
| 2 | C1-P2-C4-N5 -173°; P2-C4-C6-Br7 77° | 0.22 |
| 3 | C1-P2-C4-N5 88°; P2-C4-C6-Br7 62° | 0.31 |
| 4 | C1-P2-C4-N5 -94°; P2-C4-C6-Br7 82° | 0.86 |
| 5 | C1-P2-C4-N5 -77°; P2-C4-C6-Br7 -62° | 1.14 |